## Deprotonation enthalpies (calculated, gas phase, 298.15 K, ±2 kJ/mol)

### CC(=O)Oc1ccc(Cl)cn1

ion formed: atom, deprotonation enthalpy (kJ/mol)
[CH2-]C(=O)Oc1ccc(Cl)cn1: C, 1486.3

### CC(=O)Oc1ccc(Cl)nc1

[CH2-]C(=O)Oc1ccc(Cl)nc1: C, 1482.4

### CC(=O)Oc1ccc(F)nc1

[CH2-]C(=O)Oc1ccc(F)nc1: C, 1484.3